Computed bond strengths (gas phase, 298.15 K, some bonds left out, ±0.5 kcal/mol)

C#CCOC(=O)CC#N:

| bond | radicals formed | bond dissociation enthalpy (kcal/mol) |
| --- | --- | --- |
| C-O | C#C[CH2] + N#CCC([O])=O | 76.5 |
| C-C | C#CCO[C]=O + [CH2]C#N | 82.8 |
| C-H | C#C[CH]OC(=O)CC#N + [H] | 88.1 |
| C-H | C#CCOC(=O)[CH]C#N + [H] | 91.1 |
| C-O | C#CC[O] + N#CC[C]=O | 100.4 |
| C-C | C#CCOC([CH2])=O + [C]#N | 112.4 |
| C-C | [C]#C + [CH2]OC(=O)CC#N | 121.4 |
| C-H | [C]#CCOC(=O)CC#N + [H] | 133.9 |

C=C(C)CO:

| bond | radicals formed | bond dissociation enthalpy (kcal/mol) |
| --- | --- | --- |
| C-O | [CH2]C(=C)C + [OH] | 80.8 |
| C-H | C=C(C)[CH]O + [H] | 81.6 |
| C-H | [CH2]C(=C)CO + [H] | 89.1 |
| C-C | C=[C]C + [CH2]O | 95.2 |
| C-C | C=[C]CO + [CH3] | 100.6 |
| O-H | C=C(C)C[O] + [H] | 105.3 |
| C-H | [CH]=C(C)CO + [H] | 112.0 |

NC(=O)COC(=O)C(N)O:

| bond | radicals formed | bond dissociation enthalpy (kcal/mol) |
| --- | --- | --- |
| C-N | NC(=O)COC(=O)[CH]O + [NH2] | 77.7 |
| C-H | N[C](O)C(=O)OCC(N)=O + [H] | 80.0 |
| C-O | N[CH]C(=O)OCC(N)=O + [OH] | 81.3 |
| C-C | N[C]=O + [CH2]OC(=O)C(N)O | 88.2 |
| C-C | NC(=O)CO[C]=O + N[CH]O | 90.8 |
| C-H | NC(=O)[CH]OC(=O)C(N)O + [H] | 95.6 |
| C-O | NC(=O)C[O] + NC(O)[C]=O | 101.5 |
| C-N | [NH2] + NC(O)C(=O)OC[C]=O | 102.5 |
| N-H | [NH]C(O)C(=O)OCC(N)=O + [H] | 102.8 |
| O-H | NC(=O)COC(=O)C(N)[O] + [H] | 110.5 |
| N-H | [NH]C(=O)COC(=O)C(N)O + [H] | 116.5 |

C[Si](C)(C)c1cnnc(F)n1:

| bond | radicals formed | bond dissociation enthalpy (kcal/mol) |
| --- | --- | --- |
| C-Si | [CH3] + C[Si](C)c1cnnc(F)n1 | 94.3 |
| C-Si | C[Si](C)C + Fc1n[c]cnn1 | 98.2 |
| C-H | [CH2][Si](C)(C)c1cnnc(F)n1 + [H] | 101.3 |
| C-H | C[Si](C)(C)c1[c]nnc(F)n1 + [H] | 110.5 |
| C-F | C[Si](C)(C)c1cnn[c]n1 + [F] | 128.4 |

CC#CCOC=CS:

| bond | radicals formed | bond dissociation enthalpy (kcal/mol) |
| --- | --- | --- |
| C-O | [CH2]C#CC + [O]C=CS | 39.6 |
| S-H | CC#CCOC=C[S] + [H] | 75.9 |
| C-H | CC#C[CH]OC=CS + [H] | 85.0 |
| C-S | [CH]=COCC#CC + [SH] | 87.4 |
| C-H | [CH2]C#CCOC=CS + [H] | 91.5 |
| C-O | CC#CC[O] + [CH]=CS | 100.6 |
| C-H | CC#CCOC=[C]S + [H] | 104.4 |
| C-H | CC#CCO[C]=CS + [H] | 109.3 |
| C-C | [C]#CC + [CH2]OC=CS | 119.6 |
| C-C | [CH3] + [C]#CCOC=CS | 126.4 |